Relaxed molecules: calculated positions (Å); atoms in the order of the SMILES, hydrogens last

24
C10H11FOS
C -3.616 0.199 -1.168
S -3.127 -0.201 0.517
O -2.855 -1.657 0.531
C -1.541 0.630 0.448
C -1.467 2.017 0.560
C -0.219 2.620 0.516
C 0.928 1.842 0.375
C 0.854 0.450 0.282
C 2.096 -0.320 0.146
C 2.188 -1.650 0.099
C 3.473 -2.389 -0.046
F 4.547 -1.525 -0.144
C -0.409 -0.153 0.324
H -4.594 -0.248 -1.328
H -3.668 1.281 -1.283
H -2.878 -0.231 -1.842
H -2.364 2.609 0.687
H -0.134 3.694 0.598
H 1.898 2.319 0.347
H 3.009 0.260 0.084
H 1.308 -2.280 0.163
H 3.648 -3.038 0.815
H 3.463 -3.008 -0.945
H -0.541 -1.225 0.265

Bonds of each atom but hydrogen, with their lengths:
C1: S2 1.800, H14 1.087, H15 1.089, H16 1.088
S2: C1 1.800, O3 1.481, C4 1.792
O3: S2 1.481
C4: S2 1.792, C5 1.393, C13 1.382
C5: C4 1.393, C6 1.387, H17 1.082
C6: C5 1.387, C7 1.393, H18 1.080
C7: C6 1.393, C8 1.397, H19 1.081
C8: C7 1.397, C9 1.468, C13 1.400
C9: C8 1.468, C10 1.334, H20 1.083
C10: C9 1.334, C11 1.489, H21 1.084
C11: C10 1.489, F12 1.382, H22 1.092, H23 1.092
F12: C11 1.382
C13: C4 1.382, C8 1.400, H24 1.082

Double bonds: S2=O3, C9=C10
Aromatic bonds: C4:C5, C4:C13, C5:C6, C6:C7, C7:C8, C8:C13

SMILES: C[S@@](=O)c1cccc(/C=C/CF)c1


28
C11H14O2S
C -1.519 3.131 -0.310
C -1.682 1.650 -0.091
O -2.234 1.205 0.893
C -1.117 0.753 -1.170
C -1.052 -0.714 -0.784
C -0.112 -0.998 0.397
C -0.066 -2.503 0.688
C -1.414 -3.018 1.112
O -1.950 -3.996 0.649
C 1.257 -0.432 0.176
C 1.880 0.554 0.890
C 3.169 0.886 0.384
C 3.500 0.147 -0.713
S 2.255 -0.954 -1.130
H -1.813 3.405 -1.323
H -2.106 3.685 0.417
H -0.464 3.388 -0.200
H -1.750 0.885 -2.052
H -0.131 1.131 -1.453
H -2.053 -1.064 -0.527
H -0.720 -1.296 -1.647
H -0.517 -0.492 1.276
H 0.275 -3.072 -0.178
H 0.629 -2.685 1.513
H -1.913 -2.431 1.907
H 1.424 1.022 1.751
H 3.816 1.633 0.816
H 4.408 0.182 -1.292

Bonds of each atom but hydrogen, with their lengths:
C1: C2 1.506, H15 1.090, H16 1.086, H17 1.091
C2: C1 1.506, O3 1.213, C4 1.513
O3: C2 1.213
C4: C2 1.513, C5 1.518, H18 1.094, H19 1.093
C5: C4 1.518, C6 1.536, H20 1.091, H21 1.093
C6: C5 1.536, C7 1.534, C10 1.498, H22 1.092
C7: C6 1.534, C8 1.504, H23 1.091, H24 1.094
C8: C7 1.504, O9 1.208, H25 1.107
O9: C8 1.208
C10: C6 1.498, C11 1.368, S14 1.725
C11: C10 1.368, C12 1.424, H26 1.081
C12: C11 1.424, C13 1.363, H27 1.079
C13: C12 1.363, S14 1.714, H28 1.077
S14: C10 1.725, C13 1.714

Double bonds: C2=O3, C8=O9
Aromatic bonds: C10:C11, C10:S14, C11:C12, C12:C13, C13:S14

SMILES: CC(=O)CC[C@@H](CC=O)c1cccs1